Computed proton affinities (gas phase, 298.15 K, from a machine-learned potential, ±0.02 eV)

**NC(=O)C1(NO)CC1O**

ion formed: atom, proton affinity (eV)
- NC(=[OH+])C1(NO)CC1O: O, 9.397
- NC(=O)C1([NH2+]O)CC1O: N, 9.170

**NC1COC(Cl)C1**

- [NH3+]C1COC(Cl)C1: N, 9.398
- NC1C[OH+]C(Cl)C1: O, 8.357

**CC(=O)OC1CCCC(S(C)(=O)=O)N1**

- CC(=O)OC1CCCC(S(C)(=O)=O)[NH2+]1: N, 9.479